## Acidities, computed (gas phase, 298.15 K, from a machine-learned potential, ±0.019 eV)

### C#CCPC=C

ion formed: atom | deprotonation enthalpy (eV)
[C-]#CCPC=C: C | 16.258

### C#CCPCCO

C#CCPCC[O-]: O | 15.884
[C-]#CCPCCO: C | 15.895

### C#CCPCCc1ccccc1

[C-]#CCPCCc1ccccc1: C | 16.091

### C#CCPCCl

[C-]#CCPCCl: C | 16.103

### C#CCPCOC(F)(F)F

[C-]#CCPCOC(F)(F)F: C | 16.038

### C#CCPCSC

[C-]#CCPCSC: C | 16.133